## Effects of one substituent, computed (isolated molecules, 298.15 K, ±2 kJ/mol)

### Bond dissociation enthalpy

substituent: molecule | product | bond dissociation enthalpy (kJ/mol)
hydroxymethyl: OCc1cccc(CCBr)c1 | OCc1cccc(C[CH]Br)c1 + [H] | 414.8
aminomethyl: NCc1cccc(CCBr)c1 | NCc1cccc(C[CH]Br)c1 + [H] | 415.5
methyl: Cc1cccc(CCBr)c1 | Cc1cccc(C[CH]Br)c1 + [H] | 415.8
methoxycarbonyl: COC(=O)c1cccc(CCBr)c1 | COC(=O)c1cccc(C[CH]Br)c1 + [H] | 415.4
amino: Nc1cccc(CCBr)c1 | Nc1cccc(C[CH]Br)c1 + [H] | 415.6
fluoro: Fc1cccc(CCBr)c1 | Fc1cccc(C[CH]Br)c1 + [H] | 415.5
acetoxy: CC(=O)Oc1cccc(CCBr)c1 | CC(=O)Oc1cccc(C[CH]Br)c1 + [H] | 415.6
ethynyl: C#Cc1cccc(CCBr)c1 | C#Cc1cccc(C[CH]Br)c1 + [H] | 414.9
cyano: N#Cc1cccc(CCBr)c1 | N#Cc1cccc(C[CH]Br)c1 + [H] | 414.2
methoxy: COc1cccc(CCBr)c1 | COc1cccc(C[CH]Br)c1 + [H] | 415.1
phenyl: BrCCc1cccc(-c2ccccc2)c1 | Br[CH]Cc1cccc(-c2ccccc2)c1 + [H] | 414.7
carboxy: O=C(O)c1cccc(CCBr)c1 | O=C(O)c1cccc(C[CH]Br)c1 + [H] | 414.8

H: NC1=CC1 | NC1=C[CH]1 + [H] | 397.7
trifluoromethyl: NC1=CC1C(F)(F)F | NC1=C[C]1C(F)(F)F + [H] | 405.1
2-furyl: NC1=CC1c1ccco1 | NC1=C[C]1c1ccco1 + [H] | 368.3
chloromethyl: NC1=CC1CCl | NC1=C[C]1CCl + [H] | 390.3
cyclopropyl: NC1=CC1C1CC1 | NC1=C[C]1C1CC1 + [H] | 395.2
dimethylamino: CN(C)C1C=C1N | CN(C)[C]1C=C1N + [H] | 394.6
4-cyanophenyl: N#Cc1ccc(C2C=C2N)cc1 | N#Cc1ccc([C]2C=C2N)cc1 + [H] | 354.2

### Deprotonation enthalpy

substituent: molecule | product | deprotonation enthalpy (kJ/mol)
methyl: CC(=O)CC(=O)C(=O)O | CC(=O)[CH-]C(=O)C(=O)O | 1341.2
amino: NC(=O)CC(=O)C(=O)O | NC(=O)[CH-]C(=O)C(=O)O | 1329.5
hydroxy: O=C(O)CC(=O)C(=O)O | O=C(O)[CH-]C(=O)C(=O)O | 1379.8
propynyl: CC#CC(=O)CC(=O)C(=O)O | CC#CC(=O)[CH-]C(=O)C(=O)O | 1341.3
H: O=CCC(=O)C(=O)O | O=C[CH-]C(=O)C(=O)O | 1326.3
carboxy: O=C(O)C(=O)CC(=O)C(=O)O | O=C(O)C(=O)[CH-]C(=O)C(=O)O | 1323.3